**Bonds broken and formed (computed, gas phase, 298.15 K, bond dissociation enthalpies in kcal/mol, ±0.5 kcal/mol)**

COC(=O)COC(=O)C[N+](=O)[O-] + [H][H] -> COC(=O)COC=O + C[N+](=O)[O-]
Broken: C-C in COC(=O)COC(=O)C[N+](=O)[O-] 89.6, H-H in [H][H] 104.1
Formed: C-H in COC(=O)COC=O 100.3, C-H in C[N+](=O)[O-] 101.0
ΔH = 193.7 - 201.3 = -7.6 kcal/mol

COC(=O)CS + Br -> O=C(Br)CS + CO
Broken: C-O in COC(=O)CS 99.3, Br-H in Br 87.2
Formed: C-Br in O=C(Br)CS 68.3, O-H in CO 104.7
ΔH = 186.5 - 173.0 = 13.5 kcal/mol

COC(=O)C[Si](C)(C)C + O -> C[Si](C)(C)CC(=O)OO + C
Broken: O-C in COC(=O)C[Si](C)(C)C 86.3, O-H in O 118.6
Formed: O-O in C[Si](C)(C)CC(=O)OO 45.6, C-H in C 104.7
ΔH = 204.9 - 150.3 = 54.6 kcal/mol

COC(=O)Cc1ccc(N)cc1 + ClCl -> Nc1ccc(CCl)cc1 + COC(=O)Cl
Broken: C-C in COC(=O)Cc1ccc(N)cc1 79.9, Cl-Cl in ClCl 57.8
Formed: C-Cl in Nc1ccc(CCl)cc1 71.4, C-Cl in COC(=O)Cl 86.0
ΔH = 137.7 - 157.4 = -19.7 kcal/mol

COCC(=O)OCC(C)C + F -> CC(C)F + COCC(=O)OC
Broken: C-C in COCC(=O)OCC(C)C 88.6, F-H in F 136.3
Formed: C-F in CC(C)F 115.3, C-H in COCC(=O)OC 99.5
ΔH = 224.9 - 214.8 = 10.1 kcal/mol